Proton affinities of CC(C)(C)CNS(=O)(=O)c1cccc(CO)c1 (calculated, isolated molecules, 298.15 K, machine-learned potential, ±0.6 kcal/mol)

| ion formed | atom | proton affinity (kcal/mol) |
| --- | --- | --- |
| CC(C)(C)CNS(=O)(=[OH+])c1cccc(CO)c1 | O | 204.3 |
| CC(C)(C)CNS(=O)(=O)c1cccc(C[OH2+])c1 | O | 188.2 |